Conformers, computed (gas phase, atoms numbered as in the SMILES, hydrogens last, from a machine-learned potential, ±0.4 kJ/mol)

**CC(=O)Nc1nccc(O[C@@H](c2ccccc2)[Si](C)(C)C)c1C**

conformer: shape | energy above the lowest (kJ/mol)
- 1: C1-C2-N4-C5 -166°; C2-N4-C5-N6 123°; C8-C9-O10-C11 0°; C9-O10-C11-C12 72°; O10-C11-C12-C13 -156° | 0.00
- 2: C1-C2-N4-C5 -166°; C2-N4-C5-N6 123°; C8-C9-O10-C11 -4°; C9-O10-C11-C12 73°; O10-C11-C12-C13 -156° | 0.04
- 3: C1-C2-N4-C5 4°; C2-N4-C5-N6 15°; C8-C9-O10-C11 -2°; C9-O10-C11-C12 73°; O10-C11-C12-C13 29° | 3.43
- 4: C1-C2-N4-C5 12°; C2-N4-C5-N6 116°; C8-C9-O10-C11 -1°; C9-O10-C11-C12 72°; O10-C11-C12-C13 29° | 11.18

**CCO[C@@H]1O[C@@H](/C=N/O)SC[C@@H]1[C@H](O)c1ccccc1**

- 1: C1-C2-O3-C4 -177°; C2-O3-C4-O5 -67°; O5-C6-C7-N8 -123°; C7-N8-O9-H29 180°; C11-C12-C13-O14 -52°; O3 on C4 axial; C7 on C6 equatorial; C13 on C12 equatorial; hydrogen bond O14-H···O3 1.94 Å | 0.00
- 2: C1-C2-O3-C4 98°; C2-O3-C4-O5 -70°; O5-C6-C7-N8 -121°; C7-N8-O9-H29 180°; C11-C12-C13-O14 -53°; O3 on C4 axial; C7 on C6 equatorial; C13 on C12 equatorial; hydrogen bond O14-H···O3 1.94 Å | 5.36
- 3: C1-C2-O3-C4 -87°; C2-O3-C4-O5 -73°; O5-C6-C7-N8 -126°; C7-N8-O9-H29 180°; C11-C12-C13-O14 -179°; O3 on C4 axial; C7 on C6 equatorial; C13 on C12 equatorial | 7.08

**CCO[C@@H]1O[C@@H](/C=N\O)SC[C@@H]1[C@@H](O)c1ccccc1**

- 1: C1-C2-O3-C4 94°; C2-O3-C4-O5 -71°; O5-C6-C7-N8 -147°; C7-N8-O9-H29 180°; C11-C12-C13-O14 -46°; O3 on C4 axial; C7 on C6 equatorial; C13 on C12 equatorial | 0.00
- 2: C1-C2-O3-C4 176°; C2-O3-C4-O5 -75°; O5-C6-C7-N8 -159°; C7-N8-O9-H29 -180°; C11-C12-C13-O14 57° | 1.02
- 3: C1-C2-O3-C4 178°; C2-O3-C4-O5 -69°; O5-C6-C7-N8 -158°; C7-N8-O9-H29 -179°; C11-C12-C13-O14 -50°; hydrogen bond O14-H···O3 2.05 Å | 1.22
- 4: C1-C2-O3-C4 76°; C2-O3-C4-O5 -88°; O5-C6-C7-N8 -158°; C7-N8-O9-H29 -179°; C11-C12-C13-O14 58° | 6.78
- 5: C1-C2-O3-C4 -86°; C2-O3-C4-O5 -73°; O5-C6-C7-N8 -150°; C7-N8-O9-H29 179°; C11-C12-C13-O14 -49°; O3 on C4 axial; C7 on C6 equatorial; C13 on C12 equatorial | 7.92

**CCO[C@@H]1O[C@@H](/C=N\O)SC[C@@H]1[C@H](O)c1ccccc1**

- 1: C1-C2-O3-C4 -177°; C2-O3-C4-O5 -69°; O5-C6-C7-N8 -148°; C7-N8-O9-H29 179°; C11-C12-C13-O14 -52°; O3 on C4 axial; C7 on C6 equatorial; C13 on C12 equatorial; hydrogen bond O14-H···O3 1.94 Å | 0.00
- 2: C1-C2-O3-C4 -180°; C2-O3-C4-O5 -69°; O5-C6-C7-N8 -151°; C7-N8-O9-H29 180°; C11-C12-C13-O14 -179°; O3 on C4 axial; C7 on C6 equatorial; C13 on C12 equatorial | 3.92
- 3: C1-C2-O3-C4 86°; C2-O3-C4-O5 -76°; O5-C6-C7-N8 -147°; C7-N8-O9-H29 179°; C11-C12-C13-O14 -179°; O3 on C4 axial; C7 on C6 equatorial; C13 on C12 equatorial | 8.72
- 4: C1-C2-O3-C4 -174°; C2-O3-C4-O5 -66°; O5-C6-C7-N8 -153°; C7-N8-O9-H29 179°; C11-C12-C13-O14 168°; O3 on C4 equatorial; C7 on C6 axial; C13 on C12 axial; hydrogen bond O14-H···O3 1.91 Å | 20.79

**COC(=O)C/C=N/CCN**

- 1: C1-O2-C3-O4 0°; O2-C3-C5-C6 -30°; C3-C5-C6-N7 115°; C6-N7-C8-C9 110°; N7-C8-C9-N10 -65° | 0.00
- 2: C1-O2-C3-O4 0°; O2-C3-C5-C6 -170°; C3-C5-C6-N7 127°; C6-N7-C8-C9 125°; N7-C8-C9-N10 60° | 1.99
- 3: C1-O2-C3-O4 -1°; O2-C3-C5-C6 34°; C3-C5-C6-N7 -125°; C6-N7-C8-C9 121°; N7-C8-C9-N10 -63° | 3.82
- 4: C1-O2-C3-O4 0°; O2-C3-C5-C6 172°; C3-C5-C6-N7 -133°; C6-N7-C8-C9 103°; N7-C8-C9-N10 -71° | 5.21
- 5: C1-O2-C3-O4 0°; O2-C3-C5-C6 31°; C3-C5-C6-N7 117°; C6-N7-C8-C9 -129°; N7-C8-C9-N10 -61° | 5.44

**CCOC#C[C@@]12O[C@@H](CC)[C@@H](F)[C@@H]1OC[C@H]2O**

- 1: C1-C2-O3-C4 65°; O7-C8-C9-C10 -61°; C15-C16-O17-H34 159° | 0.00
- 2: C1-C2-O3-C4 175°; O7-C8-C9-C10 -177°; C15-C16-O17-H34 159° | 1.85
- 3: C1-C2-O3-C4 -68°; O7-C8-C9-C10 -61°; C15-C16-O17-H34 156° | 2.90
- 4: C1-C2-O3-C4 -177°; O7-C8-C9-C10 -177°; C15-C16-O17-H34 157° | 3.46
- 5: C1-C2-O3-C4 68°; O7-C8-C9-C10 -62°; C15-C16-O17-H34 155° | 3.71